Bond dissociation enthalpies, computed (isolated molecules, 298.15 K, ±2 kJ/mol)

CCc1cc2ccc(C(N)=O)cc2o1:

{"bond": "C-C", "radicals_formed": "methyl radical, [CH3] + [CH2]c1cc2ccc(C(N)=O)cc2o1", "bond_dissociation_enthalpy_kj_per_mol": 312.4}
{"bond": "C-H", "radicals_formed": "C[CH]c1cc2ccc(C(N)=O)cc2o1 + hydrogen atom, [H]", "bond_dissociation_enthalpy_kj_per_mol": 351.7}
{"bond": "C-N", "radicals_formed": "CCc1cc2ccc([C]=O)cc2o1 + amino radical, [NH2]", "bond_dissociation_enthalpy_kj_per_mol": 407.2}
{"bond": "C-C", "radicals_formed": "CCc1cc2cc[c]cc2o1 + N[C]=O", "bond_dissociation_enthalpy_kj_per_mol": 423.6}
{"bond": "C-H", "radicals_formed": "[CH2]Cc1cc2ccc(C(N)=O)cc2o1 + hydrogen atom, [H]", "bond_dissociation_enthalpy_kj_per_mol": 428.2}
{"bond": "N-H", "radicals_formed": "CCc1cc2ccc(C([NH])=O)cc2o1 + hydrogen atom, [H]", "bond_dissociation_enthalpy_kj_per_mol": 460.0}
{"bond": "C-H", "radicals_formed": "CCc1cc2c[c]c(C(N)=O)cc2o1 + hydrogen atom, [H]", "bond_dissociation_enthalpy_kj_per_mol": 465.3}
{"bond": "C-C", "radicals_formed": "ethyl radical, [CH2]C + NC(=O)c1ccc2c[c]oc2c1", "bond_dissociation_enthalpy_kj_per_mol": 470.9}
{"bond": "C-H", "radicals_formed": "CCc1cc2ccc(C(N)=O)[c]c2o1 + hydrogen atom, [H]", "bond_dissociation_enthalpy_kj_per_mol": 473.9}
{"bond": "C-H", "radicals_formed": "CCc1cc2[c]cc(C(N)=O)cc2o1 + hydrogen atom, [H]", "bond_dissociation_enthalpy_kj_per_mol": 474.9}
{"bond": "C-H", "radicals_formed": "CCc1[c]c2ccc(C(N)=O)cc2o1 + hydrogen atom, [H]", "bond_dissociation_enthalpy_kj_per_mol": 503.0}

CCc1cc2ccc(C3CC3)cc2o1:

{"bond": "C-C", "radicals_formed": "methyl radical, [CH3] + [CH2]c1cc2ccc(C3CC3)cc2o1", "bond_dissociation_enthalpy_kj_per_mol": 309.0}
{"bond": "C-H", "radicals_formed": "C[CH]c1cc2ccc(C3CC3)cc2o1 + hydrogen atom, [H]", "bond_dissociation_enthalpy_kj_per_mol": 355.1}
{"bond": "C-H", "radicals_formed": "CCc1cc2ccc([C]3CC3)cc2o1 + hydrogen atom, [H]", "bond_dissociation_enthalpy_kj_per_mol": 404.2}
{"bond": "C-H", "radicals_formed": "[CH2]Cc1cc2ccc(C3CC3)cc2o1 + hydrogen atom, [H]", "bond_dissociation_enthalpy_kj_per_mol": 427.9}
{"bond": "C-H", "radicals_formed": "CCc1cc2ccc(C3[CH]C3)cc2o1 + hydrogen atom, [H]", "bond_dissociation_enthalpy_kj_per_mol": 451.9}
{"bond": "C-C", "radicals_formed": "ethyl radical, [CH2]C + [c]1cc2ccc(C3CC3)cc2o1", "bond_dissociation_enthalpy_kj_per_mol": 468.7}
{"bond": "C-C", "radicals_formed": "CCc1cc2cc[c]cc2o1 + [CH]1CC1", "bond_dissociation_enthalpy_kj_per_mol": 470.3}
{"bond": "C-H", "radicals_formed": "CCc1cc2c[c]c(C3CC3)cc2o1 + hydrogen atom, [H]", "bond_dissociation_enthalpy_kj_per_mol": 470.7}
{"bond": "C-H", "radicals_formed": "CCc1cc2[c]cc(C3CC3)cc2o1 + hydrogen atom, [H]", "bond_dissociation_enthalpy_kj_per_mol": 473.2}
{"bond": "C-H", "radicals_formed": "CCc1cc2ccc(C3CC3)[c]c2o1 + hydrogen atom, [H]", "bond_dissociation_enthalpy_kj_per_mol": 478.8}
{"bond": "C-H", "radicals_formed": "CCc1[c]c2ccc(C3CC3)cc2o1 + hydrogen atom, [H]", "bond_dissociation_enthalpy_kj_per_mol": 501.7}

CCc1cc2ccc(F)cc2o1:

{"bond": "C-C", "radicals_formed": "methyl radical, [CH3] + [CH2]c1cc2ccc(F)cc2o1", "bond_dissociation_enthalpy_kj_per_mol": 311.3}
{"bond": "C-H", "radicals_formed": "C[CH]c1cc2ccc(F)cc2o1 + hydrogen atom, [H]", "bond_dissociation_enthalpy_kj_per_mol": 351.3}
{"bond": "C-H", "radicals_formed": "[CH2]Cc1cc2ccc(F)cc2o1 + hydrogen atom, [H]", "bond_dissociation_enthalpy_kj_per_mol": 428.2}
{"bond": "C-C", "radicals_formed": "ethyl radical, [CH2]C + Fc1ccc2c[c]oc2c1", "bond_dissociation_enthalpy_kj_per_mol": 471.1}
{"bond": "C-H", "radicals_formed": "CCc1cc2[c]cc(F)cc2o1 + hydrogen atom, [H]", "bond_dissociation_enthalpy_kj_per_mol": 475.5}
{"bond": "C-H", "radicals_formed": "CCc1cc2c[c]c(F)cc2o1 + hydrogen atom, [H]", "bond_dissociation_enthalpy_kj_per_mol": 483.5}
{"bond": "C-H", "radicals_formed": "CCc1cc2ccc(F)[c]c2o1 + hydrogen atom, [H]", "bond_dissociation_enthalpy_kj_per_mol": 491.9}
{"bond": "C-H", "radicals_formed": "CCc1[c]c2ccc(F)cc2o1 + hydrogen atom, [H]", "bond_dissociation_enthalpy_kj_per_mol": 502.8}
{"bond": "C-F", "radicals_formed": "CCc1cc2cc[c]cc2o1 + fluorine atom, [F]", "bond_dissociation_enthalpy_kj_per_mol": 527.3}

CCc1cc2ccc(N(C)C)cc2o1:

{"bond": "C-N", "radicals_formed": "CCc1cc2ccc([N]C)cc2o1 + methyl radical, [CH3]", "bond_dissociation_enthalpy_kj_per_mol": 280.3}
{"bond": "C-C", "radicals_formed": "methyl radical, [CH3] + [CH2]c1cc2ccc(N(C)C)cc2o1", "bond_dissociation_enthalpy_kj_per_mol": 306.0}
{"bond": "C-H", "radicals_formed": "C[CH]c1cc2ccc(N(C)C)cc2o1 + hydrogen atom, [H]", "bond_dissociation_enthalpy_kj_per_mol": 348.8}
{"bond": "C-H", "radicals_formed": "[CH2]N(C)c1ccc2cc(CC)oc2c1 + hydrogen atom, [H]", "bond_dissociation_enthalpy_kj_per_mol": 376.4}
{"bond": "C-N", "radicals_formed": "CCc1cc2cc[c]cc2o1 + C[N]C", "bond_dissociation_enthalpy_kj_per_mol": 392.2}
{"bond": "C-H", "radicals_formed": "[CH2]Cc1cc2ccc(N(C)C)cc2o1 + hydrogen atom, [H]", "bond_dissociation_enthalpy_kj_per_mol": 427.9}
{"bond": "C-H", "radicals_formed": "CCc1cc2c[c]c(N(C)C)cc2o1 + hydrogen atom, [H]", "bond_dissociation_enthalpy_kj_per_mol": 466.3}
{"bond": "C-C", "radicals_formed": "ethyl radical, [CH2]C + CN(C)c1ccc2c[c]oc2c1", "bond_dissociation_enthalpy_kj_per_mol": 468.8}
{"bond": "C-H", "radicals_formed": "CCc1cc2[c]cc(N(C)C)cc2o1 + hydrogen atom, [H]", "bond_dissociation_enthalpy_kj_per_mol": 472.3}
{"bond": "C-H", "radicals_formed": "CCc1cc2ccc(N(C)C)[c]c2o1 + hydrogen atom, [H]", "bond_dissociation_enthalpy_kj_per_mol": 476.1}
{"bond": "C-H", "radicals_formed": "CCc1[c]c2ccc(N(C)C)cc2o1 + hydrogen atom, [H]", "bond_dissociation_enthalpy_kj_per_mol": 501.0}